Geometry (calculated, gas phase, Å, at the energy minimum):

CSc1c[nH]c(C2CC2)n1, C7H10N2S

Rotational constants (GHz): 2.321, 0.680, 0.571

20
CSc1c[nH]c(C2CC2)n1
H -1.59 2.22 1.37
C 2.53 -0.05 0.62
S -2.98 1.18 -0.28
N -0.35 0.38 -0.25
C 0.33 -0.72 -0.48
C 2.63 0.33 -0.82
H 3.39 -0.51 1.09
N -0.49 -1.76 -0.80
C -2.61 1.84 1.35
H 2.17 -1.84 -0.64
H 1.92 0.58 1.25
C 1.79 -0.86 -0.42
H -3.31 2.66 1.53
C -1.68 0.03 -0.42
H 2.09 1.20 -1.14
H -2.64 -1.91 -0.95
H -2.75 1.08 2.11
H -0.20 -2.69 -1.02
H 3.56 0.12 -1.34
C -1.79 -1.29 -0.75

C#Cc1cccc(O[C@]2(C(C)=O)[C@H](NC)CCC[C@@H]2OCC)c1, C19H25NO3

Rotational constants (GHz): 0.374, 0.214, 0.177

48
C#Cc1cccc(O[C@]2(C(C)=O)[C@H](NC)CCC[C@@H]2OCC)c1
C 2.97 -3.13 -0.50
C 1.21 -2.11 -1.81
C -1.86 1.04 -1.20
H -2.62 1.48 -0.56
C 2.15 -3.12 -1.63
C 1.33 0.80 3.81
H 1.51 1.85 4.03
C -1.59 -0.56 0.61
C -0.80 0.44 -0.24
H -1.37 -2.32 -0.60
C 3.69 -2.08 1.59
H -4.47 0.55 -1.73
N -2.50 -0.07 -1.91
H 3.69 -3.91 -0.35
H 0.56 -2.11 -2.67
H -4.17 -0.58 -3.04
C 0.38 2.67 -0.29
C 1.08 -1.10 -0.86
C -3.77 0.28 -2.52
H 5.01 -2.03 3.44
H -0.51 1.65 -2.74
H 2.26 0.35 3.46
H -1.12 2.03 1.11
C -0.63 3.23 -1.28
C 2.85 -2.10 0.43
H -1.41 3.76 -0.73
O 0.15 -0.14 -1.15
H -0.47 -2.36 0.92
C 1.91 -1.07 0.25
H 1.03 0.30 4.73
O 0.72 1.30 1.58
H -3.72 1.12 -3.23
O -2.40 -0.10 1.39
H 2.24 -3.90 -2.36
H -2.04 2.51 -2.75
H -1.85 -0.41 -2.62
H 0.78 3.46 0.35
H 0.06 -0.40 2.57
C 0.26 0.66 2.76
H -0.69 1.11 3.08
H 1.23 2.22 -0.82
H -2.24 -2.54 0.95
H -0.15 3.96 -1.94
C -0.24 1.62 0.60
H 1.85 -0.26 0.95
C 4.39 -2.05 2.58
C -1.26 2.11 -2.10
C -1.41 -2.05 0.46

C#Cc1cccc(O[C@]2(C(C)=O)[C@@H](NC)CCC[C@@H]2OCC)c1, C19H25NO3

Rotational constants (GHz): 0.408, 0.198, 0.181

48
C#Cc1cccc(O[C@]2(C(C)=O)[C@@H](NC)CCC[C@@H]2OCC)c1
C 2.53 0.92 2.42
H -2.50 -0.31 0.95
H 1.30 -2.29 0.90
H -3.76 -0.63 -2.07
H 1.35 0.37 -1.84
H 1.07 2.48 2.14
H -1.20 3.20 -0.73
H 0.49 -2.16 -4.19
H 0.29 0.09 -4.18
C 0.72 3.00 -1.68
C -2.06 0.45 -1.43
C -1.95 -1.34 2.74
H 2.67 1.12 3.48
O -0.27 -0.92 -0.51
H 3.32 1.41 1.85
H 2.75 -4.51 4.44
H -1.16 -2.45 4.41
C -1.01 -2.11 3.40
C -1.74 -0.91 1.44
H -2.64 -1.59 -1.07
H -2.21 -1.20 -2.73
C 0.34 0.57 -2.23
C 2.01 -3.92 3.95
C -0.58 0.40 -1.00
H 1.75 2.79 -1.38
C -0.57 -1.26 0.78
C -0.19 2.89 -0.47
H 0.16 3.54 0.34
O -2.65 1.51 -1.45
C 0.39 -2.04 1.42
C 1.17 -3.26 3.39
C 0.30 2.00 -2.75
O 1.03 1.10 0.59
H -0.71 2.23 -3.10
H 2.62 -0.16 2.26
H -0.98 1.42 0.87
H 0.97 2.07 -3.61
H -2.86 -1.06 3.25
C 1.17 1.40 1.97
C 0.17 -2.47 2.73
H 1.66 -1.64 -2.96
C 0.60 -1.67 -3.23
H 0.70 4.01 -2.08
C -2.72 -0.83 -1.84
H 0.09 -2.27 -2.48
N 0.00 -0.34 -3.31
H 0.38 0.90 2.54
C -0.24 1.47 0.07

C=CN1C[C@H]2C[C@H](CN)CCN[C@H]2N1, C10H20N4

Rotational constants (GHz): 1.286, 0.433, 0.390

34
C=CN1C[C@H]2C[C@H](CN)CCN[C@H]2N1
N -1.66 -1.17 -1.74
C 2.23 0.99 0.74
H -0.08 -1.10 2.20
H 0.84 0.78 -2.29
C -1.34 -1.91 -2.88
N -1.43 0.24 -1.88
H 1.24 2.47 -0.48
H -0.88 -3.69 -3.86
C -1.11 -1.63 -0.46
H -0.21 -2.21 -0.64
H -1.83 -2.27 0.06
H -0.96 2.17 3.79
C 0.35 -0.61 1.32
H 2.86 0.12 0.55
H 1.05 -1.34 0.89
H -0.23 2.20 1.44
C -1.06 -3.21 -2.91
H 1.74 0.25 2.66
H 1.02 2.55 2.62
C -0.77 -0.36 0.32
N 0.86 0.56 -1.30
H 2.88 1.76 1.17
N -0.49 1.36 3.40
H -1.02 -3.83 -2.02
H -1.40 -1.32 -3.78
C 1.74 1.50 -0.61
H -0.77 1.66 -0.54
H -1.67 -0.01 0.84
H -2.32 0.68 -1.68
C 1.18 0.59 1.78
C -0.51 0.63 -0.82
H -1.22 0.73 3.09
H 2.61 1.67 -1.24
C 0.35 1.77 2.27

C=CN1C[C@H]2C[C@H](CN)CCN[C@@H]2N1, C10H20N4

Rotational constants (GHz): 1.214, 0.429, 0.354

34
C=CN1C[C@H]2C[C@H](CN)CCN[C@@H]2N1
C -0.68 1.93 0.88
H 0.54 -0.53 0.99
C 1.42 -2.64 -2.49
H -1.00 -0.65 -1.62
C 1.54 -0.78 -0.90
C 0.24 1.27 -0.16
N 0.99 1.64 2.68
H -0.12 1.49 -1.17
H -3.52 -0.05 0.94
H 2.50 -0.75 -0.38
C 0.13 2.60 1.99
N 1.14 -2.16 -1.22
N -1.92 -1.13 0.24
H 1.23 1.73 -0.09
H 2.58 -2.71 -4.23
H 0.44 1.06 3.30
C 0.40 -0.24 -0.05
C -1.74 1.00 1.49
C -2.55 0.16 0.51
N -0.21 -2.39 -0.80
H 1.66 2.13 3.26
H -2.42 1.63 2.07
H 0.78 -3.45 -2.78
H -0.16 -2.79 0.13
H 1.63 -0.20 -1.83
H -1.23 2.73 0.37
H -2.60 -1.74 -0.21
C -0.77 -1.05 -0.62
H -1.28 0.31 2.20
H 3.10 -1.43 -3.00
C 2.42 -2.22 -3.29
H -0.56 3.13 2.66
H -2.72 0.74 -0.41
H 0.77 3.36 1.53

C/C(=C/CCl)CCO, C6H11ClO

Rotational constants (GHz): 2.166, 1.126, 0.846

19
C/C(=C/CCl)CCO
C 1.86 -0.23 0.51
C -0.12 1.67 -1.35
C 0.66 0.64 0.84
H 0.90 -1.80 -0.15
H -0.82 1.56 -2.17
H 1.00 1.67 1.00
Cl -1.51 -2.90 -0.17
O 1.55 -1.61 0.53
H 0.23 0.30 1.78
H 0.89 1.58 -1.75
H 2.63 -0.09 1.26
H -2.04 -0.15 -1.23
H -0.21 2.67 -0.94
H -1.09 -1.29 1.48
C -1.39 -0.21 -0.37
H -2.77 -1.24 0.90
H 2.29 0.06 -0.46
C -0.36 0.64 -0.28
C -1.73 -1.28 0.60